**Computed heats of reaction (isolated molecules, 298.15 K, ±0.6 kcal/mol)**

reaction: heat of reaction (kcal/mol), ΔG (kcal/mol)
COC(C)CCC=O + hydrogen cyanide (C#N) → COC(C)CCC(O)C#N: -15.2, -3.1
COC(C)CCC=O + hydroxylamine (NO) → COC(C)CCC=NO + water (O): -12.0, -10.7
COC(C)CCC=O + water (O) → COC(C)CCC(O)O: -6.0, 6.8
COC(C)CCC=O + chlorine (ClCl) → COC(C)C(Cl)CC=O + hydrogen chloride (Cl): -28.6, -27.8
COC(C)CCCO + chlorine (ClCl) → COC(CCl)CCCO + hydrogen chloride (Cl): -27.6, -27.2
COC(C)CCCO + methane (C) → ethane (CC) + COCCCCO: 5.2, 3.9
COC(C)CCCO + chlorine (ClCl) → COC(C)(Cl)CCCO + hydrogen chloride (Cl): -33.7, -32.8
COC(C)CCCO → C=CCC(C)OC + water (O): 9.8, -2.6
COC(C)CCCl + water (O) → COC(C)CCO + hydrogen chloride (Cl): 5.5, 6.3
COC(C)CCCl + chlorine (ClCl) → COC(C)(Cl)CCCl + hydrogen chloride (Cl): -33.9, -32.9
COC(C)CCCl + methane (C) → CCC(C)OC + chloromethane (CCl): 5.6, 4.1
COC(C)CCCl + chlorine (ClCl) → COC(C)C(Cl)CCl + hydrogen chloride (Cl): -28.6, -27.8
COC(C)CCN(C)C + methane (C) → CCN(C)C + COC(C)C: 3.3, 0.9
COC(C)CCN(C)C + methane (C) → CCC(C)OC + trimethylamine (CN(C)C): 4.1, 2.4
COC(C)CCN(C)C + chlorine (ClCl) → COC(C)(Cl)CCN(C)C + hydrogen chloride (Cl): -34.5, -33.1
COC(C)CCN(C)C + chlorine (ClCl) → CC(CCN(C)C)OCCl + hydrogen chloride (Cl): -33.7, -32.7
COC(C)CCSC + hydrogen peroxide (OO) → COC(C)CCS(C)=O + water (O): -53.3, -51.6
COC(C)CCSC + chlorine (ClCl) → COC(C)C(Cl)CSC + hydrogen chloride (Cl): -29.4, -28.3
COC(C)CCSC + methane (C) → CCC(C)OC + dimethyl sulfide (CSC): 3.9, 1.9
COC(C)CCSC + chlorine (ClCl) → COC(CCl)CCSC + hydrogen chloride (Cl): -26.8, -25.9
COC(C)CC[N+](=O)[O-] + 3 hydrogen ([H][H]) → COC(C)CCN + 2 water (O): -100.7, -97.7
COC(C)CC[N+](=O)[O-] + methane (C) → CCC[N+](=O)[O-] + CCOC: 6.4, 4.0
COC(C)CC[N+](=O)[O-] + chlorine (ClCl) → COC(C)(Cl)CC[N+](=O)[O-] + hydrogen chloride (Cl): -33.8, -32.5
COC(C)CC[N+](=O)[O-] + chlorine (ClCl) → CC(CC[N+](=O)[O-])OCCl + hydrogen chloride (Cl): -31.4, -30.8
COCCC(C)C1CC1 + hydrogen ([H][H]) → CCCC(C)CCOC: -34.4, -27.2
COCCC(C)C1CC1 + methane (C) → ethane (CC) + COCCCC1CC1: 4.7, 3.6
COCCC(C)C1CC1 + methane (C) → CCC(C)C1CC1 + dimethyl ether (COC): 6.6, 4.6
COCCC(C)C1CC1 + chlorine (ClCl) → CC(CCOCCl)C1CC1 + hydrogen chloride (Cl): -31.4, -31.2
COCCC(C)CN + chlorine (ClCl) → COCCC(C)(Cl)CN + hydrogen chloride (Cl): -34.9, -33.9
COCCC(C)CN + chlorine (ClCl) → COCCC(CN)CCl + hydrogen chloride (Cl): -28.6, -28.1
COCCC(C)CN + methane (C) → ethane (CC) + COCCCCN: 4.1, 2.8